Bonds broken and formed, calculated (isolated molecules, 298.15 K, bond dissociation enthalpies in kcal/mol, machine-learned potential, ±0.5 kcal/mol)

C=Cc1nc(CC)cs1 + ammonia (N) → C=Cc1nc(CN)cs1 + methane (C)
Broken: C-C in C=Cc1nc(CC)cs1 78.4, N-H in ammonia (N) 107.2
Formed: C-N in C=Cc1nc(CN)cs1 74.3, C-H in methane (C) 104.7
ΔH = 185.6 - 179.0 = 6.6 kcal/mol

C=Cc1nc(CN)cs1 + water (O) → vinyl alcohol (C=CO) + NCc1cscn1
Broken: C-C in C=Cc1nc(CN)cs1 116.8, O-H in water (O) 118.6
Formed: C-O in vinyl alcohol (C=CO) 109.7, C-H in NCc1cscn1 111.4
ΔH = 235.4 - 221.1 = 14.3 kcal/mol